Computed conformers (isolated molecules, atoms numbered as in the SMILES, hydrogens last, machine-learned potential, ±0.4 kJ/mol):

CC(=O)OCC(=O)/C=C/c1ccc(C)cc1:

conformer	shape	relative energy (kJ/mol)
1	C1-C2-O4-C5 172°; C2-O4-C5-C6 -74°; O4-C5-C6-O7 -1°; C5-C6-C8-C9 -180°; C8-C9-C10-C11 -180°	0.0
2	C1-C2-O4-C5 171°; C2-O4-C5-C6 -75°; O4-C5-C6-O7 0°; C5-C6-C8-C9 178°; C8-C9-C10-C11 -4°	0.3
3	C1-C2-O4-C5 171°; C2-O4-C5-C6 -75°; O4-C5-C6-O7 1°; C5-C6-C8-C9 -1°; C8-C9-C10-C11 179°	0.9
4	C1-C2-O4-C5 179°; C2-O4-C5-C6 72°; O4-C5-C6-O7 -162°; C5-C6-C8-C9 -177°; C8-C9-C10-C11 7°	3.8

CC(=O)OCC(=O)/C=C\c1ccc(C)cc1:

conformer	shape	relative energy (kJ/mol)
1	C1-C2-O4-C5 172°; C2-O4-C5-C6 -74°; O4-C5-C6-O7 -2°; C5-C6-C8-C9 -51°; C8-C9-C10-C11 -34°	0.0
2	C1-C2-O4-C5 -177°; C2-O4-C5-C6 66°; O4-C5-C6-O7 -167°; C5-C6-C8-C9 50°; C8-C9-C10-C11 -142°	4.2
3	C1-C2-O4-C5 179°; C2-O4-C5-C6 -154°; O4-C5-C6-O7 -154°; C5-C6-C8-C9 42°; C8-C9-C10-C11 -142°	5.5
4	C1-C2-O4-C5 179°; C2-O4-C5-C6 -66°; O4-C5-C6-O7 158°; C5-C6-C8-C9 150°; C8-C9-C10-C11 151°	6.0
5	C1-C2-O4-C5 -175°; C2-O4-C5-C6 68°; O4-C5-C6-O7 17°; C5-C6-C8-C9 -21°; C8-C9-C10-C11 125°	6.0

O=CNNc1ncc(Cl)c(SCc2ccoc2)n1:

conformer	shape	relative energy (kJ/mol)
1	O1-C2-N3-N4 162°; C2-N3-N4-C5 -90°; N3-N4-C5-N6 -162°; C8-C10-S11-C12 174°; C10-S11-C12-C13 -74°	0.0
2	O1-C2-N3-N4 -13°; C2-N3-N4-C5 -60°; N3-N4-C5-N6 -26°; C8-C10-S11-C12 179°; C10-S11-C12-C13 175°	10.2
3	O1-C2-N3-N4 -160°; C2-N3-N4-C5 84°; N3-N4-C5-N6 163°; C8-C10-S11-C12 -178°; C10-S11-C12-C13 179°	10.6
4	O1-C2-N3-N4 160°; C2-N3-N4-C5 -85°; N3-N4-C5-N6 -162°; C8-C10-S11-C12 -178°; C10-S11-C12-C13 174°	10.8
5	O1-C2-N3-N4 -165°; C2-N3-N4-C5 91°; N3-N4-C5-N6 -18°; C8-C10-S11-C12 -180°; C10-S11-C12-C13 174°	14.9